Reaction enthalpies from bond strengths, calculated (isolated molecules, 298.15 K, bond dissociation enthalpies in kcal/mol, ±0.5 kcal/mol)

CSc1ccc(C=O)s1 + methane (C) → acetaldehyde (CC=O) + 2-methylthiothiophene (CSc1cccs1); broken C-C in CSc1ccc(C=O)s1 103.7, C-H in methane (C) 104.7; formed C-C in acetaldehyde (CC=O) 84.4, C-H in 2-methylthiothiophene (CSc1cccs1) 116.6; ΔH 208.4 - 201.0 = 7.4 kcal/mol

CC(=O)N1CCOCC1 + hydrogen fluoride (F) → FN1CCOCC1 + acetaldehyde (CC=O); broken N-C in CC(=O)N1CCOCC1 90.4, F-H in hydrogen fluoride (F) 136.3; formed N-F in FN1CCOCC1 71.4, C-H in acetaldehyde (CC=O) 89.1; ΔH 226.7 - 160.5 = 66.2 kcal/mol